## Bond dissociation enthalpies of O=CCN=CCCO (calculated, isolated molecules, 298.15 K, ±1.9 kJ/mol)

| bond | radicals formed | bond dissociation enthalpy (kJ/mol) |
| --- | --- | --- |
| O-H | [O]CCC=NCC=O + [H] (hydrogen atom) | 453 |
| C-H | O=CCN=[C]CCO + [H] (hydrogen atom) | 409 |
| C-O | [CH2]CC=NCC=O + [OH] (hydroxyl radical) | 405 |
| C-H | O=CCN=CC[CH]O + [H] (hydrogen atom) | 396 |
| C-C | [CH]=NCC=O + [CH2]CO | 393 |
| C-H | O=[C]CN=CCCO + [H] (hydrogen atom) | 375 |
| C-H | O=CCN=C[CH]CO + [H] (hydrogen atom) | 374 |
| C-H | O=C[CH]N=CCCO + [H] (hydrogen atom) | 339 |
| C-C | [CH2]C=NCC=O + [CH2]O | 326 |
| C-C | [CH]=O (formyl radical) + [CH2]N=CCCO | 296 |
| C-N | [CH2]C=O + [N]=CCCO | 285 |